One bond to hydrogen stretched or pressed: computed positions (Å) and forces (kcal/mol/Å, ±0.2); atoms in the order of the SMILES, hydrogens last

molecule                      bond     relaxed length (Å)  length (Å)  force on H, away from its neighbour (kcal/mol/Å)  energy above the relaxed shape (kcal/mol)
CCCC(=O)[C@@H](O)C(=O)O       C6–H18   1.092               1.004       85.5                                              3.5
C(=CCOc1ccccc1)=C[C@@H]1CO1   C10–H22  1.080               0.951       155.1                                             8.9
C=C(C)[C@@H](Nc1cccs1)C(=O)O  C8–H22   1.079               0.950       155.5                                             8.9

**CCCC(=O)[C@@H](O)C(=O)O**

Positions:
C1 -1.074 -1.412 1.752
C2 -1.633 -1.401 0.335
C3 -0.620 -0.874 -0.671
C4 -0.359 0.597 -0.533
O5 -1.130 1.380 -0.023
C6 0.934 1.176 -1.121
O7 0.879 2.575 -1.073
C8 2.151 0.658 -0.338
O9 2.467 -0.498 -0.316
O10 2.814 1.613 0.308
H11 -1.803 -1.810 2.456
H12 -0.812 -0.406 2.078
H13 -0.177 -2.029 1.809
H14 -2.535 -0.791 0.293
H15 -1.914 -2.413 0.040
H16 -0.977 -1.008 -1.698
H17 0.332 -1.403 -0.608
H18 1.038 0.851 -2.065
H19 0.038 2.776 -0.627
H20 2.370 2.449 0.085

Forces:
C1 -0.4 -0.3 0.0
C2 0.8 -0.5 0.1
C3 -0.2 0.2 0.1
C4 0.0 -0.6 1.5
O5 -0.4 0.3 0.3
C6 -8.1 24.3 76.9
O7 -0.5 2.1 0.2
C8 0.0 1.0 2.3
O9 0.0 -0.1 -0.5
O10 0.1 -0.5 -0.2
H11 0.4 0.2 -0.3
H12 -0.2 0.1 0.0
H13 -0.1 0.0 0.0
H14 -0.4 0.2 -0.1
H15 0.0 0.2 0.1
H16 -0.1 0.1 -0.2
H17 0.1 -0.1 0.1
H18 8.8 -27.0 -80.6
H19 0.4 0.1 0.2
H20 -0.2 0.0 0.0

**C(=CCOc1ccccc1)=C[C@@H]1CO1**

Positions:
C1 -1.661 0.913 -1.326
C2 -1.428 -0.188 -1.991
C3 -1.560 -1.557 -1.381
O4 -0.315 -2.239 -1.354
C5 0.608 -1.858 -0.422
C6 0.369 -0.955 0.610
C7 1.389 -0.674 1.519
C8 2.633 -1.275 1.407
C9 2.861 -2.175 0.368
C10 1.858 -2.465 -0.543
C11 -1.848 1.991 -0.606
C12 -0.753 2.628 0.156
C13 -1.036 3.371 1.387
O14 -0.760 4.061 0.169
H15 -1.108 -0.140 -3.025
H16 -2.197 -2.183 -2.003
H17 -2.001 -1.500 -0.386
H18 -0.584 -0.462 0.718
H19 1.197 0.026 2.321
H20 3.416 -1.049 2.116
H21 3.825 -2.652 0.265
H22 1.998 -3.077 -1.257
H23 -2.824 2.459 -0.557
H24 0.227 2.184 0.033
H25 -2.059 3.445 1.732
H26 -0.267 3.454 2.146

Forces:
C1 0.2 -0.7 -0.6
C2 -0.1 -0.1 0.2
C3 -0.7 0.0 -0.3
O4 1.1 -0.4 0.3
C5 0.2 2.0 2.5
C6 -0.7 0.3 -0.1
C7 -0.2 0.0 0.0
C8 0.9 -0.6 -0.3
C9 -2.0 1.9 1.3
C10 -23.1 96.8 112.6
C11 -0.3 0.5 0.1
C12 0.1 0.2 0.4
C13 0.5 0.1 0.4
O14 0.0 0.0 -0.2
H15 0.0 0.1 -0.1
H16 0.2 0.2 0.1
H17 0.1 0.0 0.0
H18 0.1 -0.1 0.1
H19 0.0 0.0 -0.1
H20 0.1 0.2 0.3
H21 0.3 -0.3 -0.2
H22 23.7 -100.0 -116.2
H23 -0.1 0.1 0.1
H24 0.0 0.0 0.0
H25 -0.1 0.0 0.0
H26 -0.3 -0.2 -0.3

**C=C(C)[C@@H](Nc1cccs1)C(=O)O**

Positions:
C1 1.290 1.963 -0.674
C2 1.343 0.645 -0.492
C3 2.012 -0.298 -1.442
C4 0.713 0.018 0.736
N5 -0.176 -1.074 0.415
C6 -1.494 -0.767 0.111
C7 -2.029 0.423 -0.306
C8 -3.431 0.321 -0.556
C9 -3.930 -0.924 -0.329
S10 -2.696 -2.007 0.193
C11 1.779 -0.532 1.671
O12 1.790 -1.653 2.111
O13 2.703 0.387 1.973
H14 1.751 2.430 -1.533
H15 0.788 2.608 0.035
H16 1.292 -1.011 -1.840
H17 2.787 -0.877 -0.935
H18 2.472 0.244 -2.265
H19 0.194 0.807 1.298
H20 -0.047 -1.861 1.035
H21 -1.450 1.318 -0.459
H22 -3.965 1.048 -0.854
H23 -4.941 -1.275 -0.438
H24 3.319 -0.034 2.588

Forces:
C1 -0.2 0.5 0.3
C2 0.1 -0.4 -0.1
C3 0.6 0.1 0.3
C4 -0.3 0.5 0.3
N5 0.4 0.2 0.2
C6 0.2 0.0 0.0
C7 -0.5 -2.7 0.5
C8 84.8 -115.8 47.3
C9 2.2 -0.9 0.5
S10 -0.1 -0.1 -0.1
C11 -0.4 -1.5 -0.1
O12 0.1 1.0 -0.2
O13 0.6 0.1 0.6
H14 0.1 -0.1 -0.3
H15 0.1 -0.1 0.0
H16 -0.4 -0.3 -0.2
H17 -0.1 0.1 -0.1
H18 -0.2 0.1 0.0
H19 0.1 -0.3 -0.2
H20 0.2 -0.1 0.2
H21 0.2 0.3 0.2
H22 -87.4 119.1 -48.7
H23 0.1 0.1 0.1
H24 -0.4 0.2 -0.4